# Conformers of Fc1ccc(CC(=S)OCc2ccco2)cc1, calculated (isolated molecules, atoms numbered as in the SMILES, hydrogens last, ±0.1 kcal/mol)

conformer: shape, energy above the lowest (kcal/mol)
- 1: C4-C5-C6-C7 -74°; C5-C6-C7-S8 -94°; C6-C7-O9-C10 -164°; C7-O9-C10-C11 83°; O9-C10-C11-C12 -100°, 0.00
- 2: C4-C5-C6-C7 -87°; C5-C6-C7-S8 -99°; C6-C7-O9-C10 -161°; C7-O9-C10-C11 81°; O9-C10-C11-C12 -99°, 0.06
- 3: C4-C5-C6-C7 -90°; C5-C6-C7-S8 100°; C6-C7-O9-C10 174°; C7-O9-C10-C11 -179°; O9-C10-C11-C12 -108°, 0.40
- 4: C4-C5-C6-C7 -96°; C5-C6-C7-S8 100°; C6-C7-O9-C10 175°; C7-O9-C10-C11 -179°; O9-C10-C11-C12 -107°, 0.40
- 5: C4-C5-C6-C7 -88°; C5-C6-C7-S8 -102°; C6-C7-O9-C10 -178°; C7-O9-C10-C11 -89°; O9-C10-C11-C12 101°, 0.60